Calculated bond dissociation enthalpies of OCCc1cn[nH]c1 (isolated molecules, 298.15 K, ±0.5 kcal/mol)

bond: radicals formed; bond dissociation enthalpy (kcal/mol)
- C-H: OCCc1[c][nH]nc1 + [H]; 119.5
- C-H: OCCc1[c]n[nH]c1 + [H]; 116.9
- C-C: [CH2]CO + [c]1cn[nH]c1; 111.1
- N-H: OCCC1=C[N]N=C1 + [H]; 107.2
- O-H: [O]CCc1cn[nH]c1 + [H]; 105.5
- C-O: [OH] + [CH2]Cc1cn[nH]c1; 95.6
- C-H: O[CH]Cc1cn[nH]c1 + [H]; 95.2
- C-H: OC[CH]c1cn[nH]c1 + [H]; 90.8
- C-C: [CH2]O + [CH2]c1cn[nH]c1; 77.0